Calculated conformers (isolated molecules, atoms numbered as in the SMILES, hydrogens last, machine-learned potential, ±0.1 kcal/mol)

**N#CC[C@@H]1CN1**

conformer: shape, relative energy (kcal/mol)
1: C2-C3-C4-C5 -90°, 0.00
2: C2-C3-C4-C5 153°, 0.31
3: C2-C3-C4-C5 31°, 0.52
4: C2-C3-C4-C5 -89°, 1.71
5: C2-C3-C4-C5 147°, 1.95

**C[P@@](CN[C@@H](CNc1cccnc1)c1ncc[nH]1)[C@@H]1CCCS1**

1: C1-P2-C3-N4 48°; P2-C3-N4-C5 161°; C3-N4-C5-C6 170°; N4-C5-C6-N7 54°; C5-C6-N7-C8 -175°, 0.00
2: C1-P2-C3-N4 61°; P2-C3-N4-C5 174°; C3-N4-C5-C6 72°; N4-C5-C6-N7 -173°; C5-C6-N7-C8 176°; hydrogen bond N7-H···N15 2.07 Å, 1.37
3: C1-P2-C3-N4 -75°; P2-C3-N4-C5 -64°; C3-N4-C5-C6 -168°; N4-C5-C6-N7 64°; C5-C6-N7-C8 -89°; hydrogen bond N7-H···N15 2.16 Å, 2.48
4: C1-P2-C3-N4 -79°; P2-C3-N4-C5 -79°; C3-N4-C5-C6 148°; N4-C5-C6-N7 -172°; C5-C6-N7-C8 90°, 2.77
5: C1-P2-C3-N4 -72°; P2-C3-N4-C5 103°; C3-N4-C5-C6 85°; N4-C5-C6-N7 55°; C5-C6-N7-C8 -170°; hydrogen bond N7-H···N4 2.26 Å, 3.15

**CS(=O)(=O)[C@@H]1[C@@H]2CCN[C@@H]21**

1: C1-S2-C5-C6 167°; hydrogen bond N9-H···O4 2.25 Å, 0.00
2: C1-S2-C5-C6 -73°, 0.04
3: C1-S2-C5-C6 116°, 0.37
4: C1-S2-C5-C6 -85°, 3.61

**C=C[C@@H](OC(C)=O)S/C=C/O**

1: C1-C2-C3-O4 -2°; C2-C3-O4-C5 -140°; C3-O4-C5-C6 -175°; C2-C3-S8-C9 177°; C3-S8-C9-C10 108°, 0.00
2: C1-C2-C3-O4 125°; C2-C3-O4-C5 -148°; C3-O4-C5-C6 -177°; C2-C3-S8-C9 -56°; C3-S8-C9-C10 112°, 1.45
3: C1-C2-C3-O4 133°; C2-C3-O4-C5 -150°; C3-O4-C5-C6 -178°; C2-C3-S8-C9 72°; C3-S8-C9-C10 104°, 1.91
4: C1-C2-C3-O4 134°; C2-C3-O4-C5 -150°; C3-O4-C5-C6 -176°; C2-C3-S8-C9 72°; C3-S8-C9-C10 106°, 2.80
5: C1-C2-C3-O4 134°; C2-C3-O4-C5 -151°; C3-O4-C5-C6 -177°; C2-C3-S8-C9 75°; C3-S8-C9-C10 103°, 2.81